Proton affinities, calculated (isolated molecules, 298.15 K, ±1.9 kJ/mol):

CNc1ncncn1:

ion formed,atom,proton affinity (kJ/mol)
CNc1nc[nH+]cn1,N,929.1
CNc1ncnc[nH+]1,N,890.6
C[NH2+]c1ncncn1,N,835.8

C=CCC(C)N(C)C:

ion formed,atom,proton affinity (kJ/mol)
C=CCC(C)[NH+](C)C,N,987.0